# Calculated bond dissociation enthalpies (isolated molecules, 298.15 K, ±0.02 eV)

## C=C(C)c1ncccc1F

bond	radicals formed	bond dissociation enthalpy (eV)
C-H	[CH2]C(=C)c1ncccc1F + [H]	3.869
C-C	C=[C]c1ncccc1F + [CH3]	4.150
C-H	C=C(C)c1n[c]ccc1F + [H]	4.671
C-C	C=[C]C + Fc1[c]nccc1	4.721
C-H	[CH]=C(C)c1ncccc1F + [H]	4.831
C-H	C=C(C)c1nc[c]cc1F + [H]	4.922
C-H	C=C(C)c1ncc[c]c1F + [H]	4.973
C-F	C=C(C)c1[c]cccn1 + [F]	5.320

## O=[N+]([O-])c1nc(F)co1

bond	radicals formed	bond dissociation enthalpy (eV)
C-N	O=[N+][O-] + Fc1co[c]n1	2.946
C-H	O=[N+]([O-])c1nc(F)[c]o1 + [H]	5.393
C-F	O=[N+]([O-])c1n[c]co1 + [F]	5.595

## CCCC(=O)N(C)CCO

bond	radicals formed	bond dissociation enthalpy (eV)
C-C	[CH2]N(C)C(=O)CCC + [CH2]O	3.552
C-C	[CH2]C + [CH2]C(=O)N(C)CCO	3.726
C-C	[CH2]CC + CN([C]=O)CCO	3.772
C-N	CCCC(=O)[N]CCO + [CH3]	3.829
C-C	[CH3] + [CH2]CC(=O)N(C)CCO	3.899
C-N	CCC[C]=O + C[N]CCO	3.912
C-N	CCCC(=O)[N]C + [CH2]CO	3.983
C-H	[CH2]N(CCO)C(=O)CCC + [H]	3.993
C-H	CCCC(=O)N(C)C[CH]O + [H]	3.994
C-H	CCCC(=O)N(C)[CH]CO + [H]	4.090
C-H	CC[CH]C(=O)N(C)CCO + [H]	4.092
C-O	[CH2]CN(C)C(=O)CCC + [OH]	4.198
C-H	C[CH]CC(=O)N(C)CCO + [H]	4.272
C-H	[CH2]CCC(=O)N(C)CCO + [H]	4.406
O-H	CCCC(=O)N(C)CC[O] + [H]	4.589

## CCCC#CCF

bond	radicals formed	bond dissociation enthalpy (eV)
C-C	[CH2]C + [CH2]C#CCF	3.394
C-H	CCCC#C[CH]F + [H]	3.846
C-H	CC[CH]C#CCF + [H]	3.865
C-C	[CH3] + [CH2]CC#CCF	3.932
C-F	[CH2]C#CCCC + [F]	4.246
C-H	C[CH]CC#CCF + [H]	4.337
C-H	[CH2]CCC#CCF + [H]	4.415
C-C	[C]#CCCC + [CH2]F	5.333
C-C	[CH2]CC + [C]#CCF	5.461

## COC(Cc1ccc(C(F)(F)F)cc1)OC

bond	radicals formed	bond dissociation enthalpy (eV)
C-C	CO[CH]OC + [CH2]c1ccc(C(F)(F)F)cc1	3.342
C-O	[CH3] + COC([O])Cc1ccc(C(F)(F)F)cc1	3.610
C-O	C[O] + CO[CH]Cc1ccc(C(F)(F)F)cc1	3.848
C-H	COC([CH]c1ccc(C(F)(F)F)cc1)OC + [H]	3.962
C-H	[CH2]OC(Cc1ccc(C(F)(F)F)cc1)OC + [H]	4.174
C-H	CO[C](Cc1ccc(C(F)(F)F)cc1)OC + [H]	4.176
C-C	[CH2]C(OC)OC + FC(F)(F)c1cc[c]cc1	4.543
C-C	COC(Cc1cc[c]cc1)OC + F[C](F)F	4.819
C-H	COC(Cc1[c]cc(C(F)(F)F)cc1)OC + [H]	4.906
C-H	COC(Cc1c[c]c(C(F)(F)F)cc1)OC + [H]	4.940
C-F	COC(Cc1ccc([C](F)F)cc1)OC + [F]	5.187